Tautomers, calculated (isolated molecules, 298.15 K, machine-learned potential, ±2 kJ/mol)

tautomer A: tautomer B | ΔH (A to B) (kJ/mol) | ΔG (A to B) (kJ/mol)
- CC(=O)C=C=[N+]([O-])O: CC(=O)C=C[N+](=O)[O-] | -153.8 | -152.0
- C=C(O)C=C=[N+]([O-])O: CC(=O)C=C[N+](=O)[O-] | -194.8 | -194.0
- C=C(O)C=C[N+](=O)[O-]: CC(=O)C=C[N+](=O)[O-] | -27.7 | -31.0
- CN(C)C(=N)C(O)NCBr: CN(C)C(N)C(=O)NCBr | -58.5 | -58.0
- CN(C)C(N)=C(O)NCBr: CN(C)C(N)C(=O)NCBr | -83.7 | -82.8
- CN(C)C(N)C(O)=NCBr: CN(C)C(N)C(=O)NCBr | -60.6 | -60.3
- C#CC(O)=C(O)CCc1ccccc1: C#CC(O)C(=O)CCc1ccccc1 | -12.9 | -10.6
- C#CC(O)C(O)=CCc1ccccc1: C#CC(O)C(=O)CCc1ccccc1 | -52.2 | -51.5
- C#CC(=O)C(O)CCc1ccccc1: C#CC(O)C(=O)CCc1ccccc1 | 0.3 | 0.3
- OCC=C(O)CC=CC(F)(F)F: O=C(C=CCC(F)(F)F)CCO | -54.8 | -55.2
- O=C(CC=CC(F)(F)F)CCO: O=C(C=CCC(F)(F)F)CCO | -20.4 | -20.0
- OCC=C(O)C=CCC(F)(F)F: O=C(C=CCC(F)(F)F)CCO | -43.9 | -43.6
- OCCC(O)=CC=CC(F)(F)F: O=C(C=CCC(F)(F)F)CCO | -31.6 | -32.3
- CC(C)NC([SiH3])=C(O)O: CC(C)NC([SiH3])C(=O)O | -70.2 | -69.9